Calculated isomers of C13H14O2 (isolated molecules, 298.15 K, from a machine-learned potential, ±0.2 kcal/mol):

isomer: enthalpy above the lowest of these (kcal/mol)
- C=CC[C@H](O)/C=C\C(=O)c1ccccc1: 0.6
- C=CC[C@H](O)/C=C/C(=O)c1ccccc1: 0.0